Enthalpies of homolysis of NC(=O)c1ncc(N)cn1, computed (gas phase, 298.15 K, from a machine-learned potential, ±0.5 kcal/mol)

{"bond": "C-N", "radicals_formed": "[NH2] + Nc1cnc([C]=O)nc1", "enthalpy_of_homolysis_kcal_per_mol": 102.4}
{"bond": "C-C", "radicals_formed": "N[C]=O + Nc1cn[c]nc1", "enthalpy_of_homolysis_kcal_per_mol": 98.1}
{"bond": "C-N", "radicals_formed": "NC(=O)c1nc[c]cn1 + [NH2]", "enthalpy_of_homolysis_kcal_per_mol": 106.4}
{"bond": "N-H", "radicals_formed": "[NH]C(=O)c1ncc(N)cn1 + [H]", "enthalpy_of_homolysis_kcal_per_mol": 114.9}
{"bond": "C-H", "radicals_formed": "NC(=O)c1n[c]c(N)cn1 + [H]", "enthalpy_of_homolysis_kcal_per_mol": 105.5}
{"bond": "N-H", "radicals_formed": "[NH]c1cnc(C(N)=O)nc1 + [H]", "enthalpy_of_homolysis_kcal_per_mol": 92.8}